Computed geometry (isolated molecules, Å, at the energy minimum)

28
C9H17NS
C 0.4111 -0.2853 0.5429
H 2.6305 0.7543 -0.9646
C 2.0820 1.6837 -0.8033
H 3.5777 0.9938 1.4108
C 0.8278 0.7958 1.2083
C 3.0130 1.9211 1.5151
C -0.9739 -2.5012 -1.1912
H -0.4053 -2.4044 -3.2107
H -4.0506 0.2631 0.7392
H -2.8170 -0.2487 1.6721
H 0.5229 0.9142 2.2443
H 3.6495 2.7473 1.1981
C -0.9647 -1.9506 -2.4056
H -2.0450 0.0487 -0.6275
C -1.7007 -1.9693 0.0039
N -3.4319 -0.5170 0.9130
H -1.5153 -1.0490 -2.6347
H 2.7799 2.0560 2.5710
C 1.7407 1.8602 0.6683
H -2.2825 -2.7724 0.4620
H -3.3139 -1.0941 -1.0780
H 2.7115 2.5053 -1.1434
S -0.4970 -1.5657 1.3260
H 0.6754 -0.4597 -0.4932
H -0.3964 -3.4006 -1.0118
H 1.1872 1.6623 -1.4252
H 1.2205 2.8170 0.7873
C -2.6358 -0.8047 -0.2731
SMILES: C=C[C@H](CN)S/C=C/C(C)C

20
C7H11BrO
H 2.7331 -1.1311 3.1157
H 0.6689 -1.9745 1.9802
H 1.9818 -1.8553 0.8430
O -0.2969 -2.3065 -0.5251
H -2.9043 2.3820 -1.8087
H 2.8037 0.2295 2.0000
H -1.6988 -0.9274 -2.1112
C 0.4816 -0.3494 0.6003
C -2.1897 1.7365 -2.3090
H -2.6977 1.0725 -2.9995
H 1.1161 0.3763 0.0830
H -0.7906 1.6078 -0.6288
H 1.4777 0.1027 3.1514
H -0.2072 0.2403 1.2127
C 1.3216 -1.2624 1.4755
C 2.1303 -0.4721 2.4934
C -1.1776 -0.3236 -1.3777
Br -1.1046 2.9434 -3.4006
C -1.3199 1.0056 -1.3567
C -0.3275 -1.0941 -0.4380
SMILES: CCCC(=O)/C=C/CBr

30
C12H13N5
H 2.5159 0.9509 2.5514
C 1.7099 0.5985 0.5986
H 1.3717 0.8721 -2.3029
H -3.7875 0.2665 2.6853
C -0.4646 2.1665 -1.4159
H -0.5685 4.4218 -1.6314
N -0.4068 0.8323 -1.3060
H -4.1236 -1.3865 2.1273
H 1.1184 1.5045 0.6063
C 2.4497 -1.4050 -0.5041
H 3.8764 -1.1181 2.5604
C 3.2387 -1.7166 0.5990
H 0.1029 -0.7263 -3.4001
N -2.2981 -1.4515 0.5211
H -4.9027 -0.0046 1.3265
C -0.5157 3.3696 -1.5117
C 0.8360 0.1210 -1.7218
H 0.0221 -1.6849 -2.0733
C -2.3074 0.7580 0.3154
C 2.4999 0.2874 1.6980
C -1.3181 0.2042 -0.4645
N -2.8833 -0.3192 0.9002
N 0.5978 -1.0129 -2.5672
C 3.2650 -0.8742 1.7031
N -1.3394 -1.1417 -0.3190
H 2.4290 -2.0562 -1.3646
H -2.6227 1.7695 0.4862
C 1.6734 -0.2493 -0.5091
C -3.9987 -0.3545 1.8187
H 3.8302 -2.6214 0.5940
SMILES: C#CN(c1cn(C)nn1)[C@H](N)c1ccccc1

7
C3H2BrCl
Cl 0.1786 -0.3906 2.1599
Br -2.3807 0.0992 -1.0779
C 0.5652 -0.4501 -0.6485
C 0.2954 0.3856 0.5559
H 0.6840 1.3872 0.6774
H 1.2986 -1.0387 -1.1651
C -0.6411 0.0074 -0.5018
SMILES: Cl[C@H]1C=C1Br

18
C5H8N2O3
C -1.1351 -1.9083 1.8167
H -1.1680 1.3132 1.4562
H 0.7566 -1.2278 -0.4404
H 0.4375 -0.4470 -2.0108
N 2.1566 0.1887 -1.0254
H 0.2581 0.3114 1.7567
O 0.0367 1.9241 -2.1159
H -0.2969 2.7756 -2.4069
C -0.6165 0.4379 1.1149
H -1.7865 -2.7697 1.8309
C -0.1428 0.7117 -0.2809
C 0.7316 -0.2841 -0.9806
O 2.5548 0.8479 -0.0786
C -1.4762 -0.7911 1.1768
N -0.5140 1.8013 -0.8362
H -2.4216 -0.7423 0.6481
H -0.1993 -1.9814 2.3559
O 2.8249 -0.1603 -1.9806
SMILES: C=CC/C(C[N+](=O)[O-])=N/O